A relaxed molecule, calculated positions (Å). Atoms in the order of the SMILES, hydrogens last

**OCCOC(=S)CCc1ccccc1**

O1: at (-1.80, 1.51, -1.13)
C2: at (-0.59, 1.80, -1.80)
C3: at (0.36, 2.60, -0.94)
O4: at (0.78, 1.83, 0.20)
C5: at (1.84, 1.03, 0.10)
S6: at (2.78, 0.83, -1.22)
C7: at (2.05, 0.28, 1.39)
C8: at (1.67, -1.20, 1.23)
C9: at (0.25, -1.38, 0.78)
C10: at (-0.04, -1.76, -0.53)
C11: at (-1.36, -1.89, -0.96)
C12: at (-2.41, -1.64, -0.09)
C13: at (-2.13, -1.26, 1.22)
C14: at (-0.81, -1.13, 1.65)
H15: at (-1.67, 0.76, -0.56)
H16: at (-0.84, 2.40, -2.67)
H17: at (-0.10, 0.88, -2.14)
H18: at (1.23, 2.92, -1.50)
H19: at (-0.16, 3.45, -0.51)
H20: at (1.44, 0.75, 2.16)
H21: at (3.10, 0.35, 1.67)
H22: at (2.35, -1.66, 0.51)
H23: at (1.82, -1.69, 2.19)
H24: at (0.78, -1.95, -1.22)
H25: at (-1.56, -2.19, -1.99)
H26: at (-3.43, -1.74, -0.42)
H27: at (-2.94, -1.06, 1.91)
H28: at (-0.61, -0.83, 2.67)